Computed vibrations (isolated molecules, harmonic):

**C[Si](C)(C)NC(=S)NCO, C5H14N2OSSi**

Vibrational wavenumbers, cm⁻¹: 43, 56, 97, 108, 128, 135, 149, 165, 185, 201, 206, 227, 275, 286, 342, 392, 498, 526, 561, 615, 638, 672, 676, 685, 705, 706, 777, 781, 828, 868, 873, 889, 1002, 1090, 1127, 1247, 1261, 1289, 1290, 1297, 1376, 1420, 1443, 1451, 1462, 1463, 1464, 1472, 1481, 1487, 1512, 1543, 3026, 3030, 3032, 3077, 3108, 3109, 3109, 3112, 3139, 3141, 3143, 3553, 3606, 3731
Zero-point energy: 517 kJ/mol
Entropy at 298.15 K (vibrations below 60 cm^-1 counted as 60): 496.5 J/(mol K)
Rotational constants (GHz): 1.825, 0.513, 0.476

**CS[C@H]1CC(=O)N(c2ccccc2)C1, C11H13NOS**

Vibrational wavenumbers, cm⁻¹: 33, 48, 75, 98, 154, 179, 218, 230, 287, 303, 348, 360, 407, 418, 512, 555, 576, 624, 642, 674, 704, 715, 740, 769, 796, 846, 918, 921, 949, 967, 976, 986, 999, 1007, 1016, 1042, 1054, 1090, 1108, 1147, 1176, 1182, 1210, 1223, 1250, 1270, 1306, 1311, 1325, 1342, 1365, 1372, 1428, 1466, 1481, 1488, 1494, 1532, 1539, 1631, 1651, 1767, 3014, 3044, 3057, 3090, 3102, 3133, 3135, 3146, 3185, 3193, 3207, 3215, 3254
Zero-point energy: 581 kJ/mol
Entropy at 298.15 K (vibrations below 60 cm^-1 counted as 60): 469.2 J/(mol K)
Rotational constants (GHz): 1.236, 0.382, 0.349

**c1cnc2[nH]cnc2n1, C5H4N4**

Vibrational wavenumbers, cm⁻¹: 240, 252, 437, 480, 484, 565, 614, 656, 659, 789, 824, 869, 896, 922, 935, 977, 1072, 1089, 1192, 1228, 1273, 1343, 1376, 1412, 1427, 1516, 1519, 1612, 1643, 3186, 3203, 3254, 3672
Zero-point energy: 249 kJ/mol
Entropy at 298.15 K (vibrations below 60 cm^-1 counted as 60): 322.4 J/(mol K)
Rotational constants (GHz): 4.053, 1.827, 1.259

**CC(=O)/C=C\Oc1ccccc1, C10H10O2**

Vibrational wavenumbers, cm⁻¹: 32, 42, 59, 124, 170, 193, 274, 306, 354, 420, 422, 499, 528, 551, 610, 622, 703, 722, 767, 790, 812, 841, 877, 917, 974, 984, 1003, 1008, 1020, 1045, 1050, 1089, 1100, 1173, 1188, 1250, 1280, 1296, 1324, 1353, 1400, 1436, 1468, 1483, 1492, 1530, 1642, 1645, 1692, 1728, 3053, 3126, 3166, 3168, 3189, 3196, 3205, 3209, 3211, 3217
Zero-point energy: 461 kJ/mol
Entropy at 298.15 K (vibrations below 60 cm^-1 counted as 60): 436.9 J/(mol K)
Rotational constants (GHz): 3.034, 0.411, 0.381

**N[C@H]1CCC[C@H](C(=O)CC(=O)O)[C@H]1NC(=O)c1ccoc1, C14H18N2O5**

Vibrational wavenumbers, cm⁻¹: 21, 31, 36, 39, 60, 88, 96, 97, 134, 149, 166, 181, 200, 218, 253, 270, 294, 309, 320, 377, 389, 432, 452, 491, 501, 531, 558, 574, 588, 594, 613, 635, 644, 656, 745, 749, 766, 800, 828, 835, 841, 860, 878, 889, 890, 908, 924, 936, 954, 974, 995, 1030, 1038, 1059, 1081, 1094, 1106, 1116, 1142, 1153, 1170, 1194, 1204, 1210, 1219, 1248, 1258, 1266, 1276, 1300, 1312, 1323, 1332, 1345, 1367, 1373, 1380, 1393, 1403, 1408, 1426, 1433, 1459, 1486, 1496, 1506, 1532, 1556, 1618, 1661, 1718, 1762, 1826, 3014, 3023, 3027, 3047, 3060, 3073, 3076, 3084, 3086, 3090, 3129, 3272, 3280, 3296, 3511, 3595, 3604, 3772
Zero-point energy: 838 kJ/mol
Entropy at 298.15 K (vibrations below 60 cm^-1 counted as 60): 607.6 J/(mol K)
Rotational constants (GHz): 0.439, 0.238, 0.183